**Computed heats of reaction (isolated molecules, 298.15 K, ±0.5 kcal/mol)**

reaction: type; reaction enthalpy (kcal/mol)
COC(O)CCCO = COC=CCCO + O: loss of water; 15.2
COC(O)CCCO + C = CCC(O)OC + CCO: exchange of groups with methane; 3.9
C=CC=CC(=O)S + BrBr = C=CC(Br)C(Br)C(=O)S: addition of bromine to the C=C bond; -18.9
C=CC=CC(=O)S + C = C=CC + C=CC(=O)S: exchange of groups with methane; 9.6
OB(O)C1=CCC1 + O = OB(O)C1CCC1O: addition of water to the C=C bond; -14.5
OB(O)C1=CCC1 + O = OB(O)C1(O)CCC1: addition of water to the C=C bond; -13.6